**Geometry, computed (gas phase, Å, at the energy minimum)**

O=[N+]([O-])[C@@]1(Nc2cnc[nH]2)CS[C@@H]2CCCC[C@H]21, C11H16N4O2S:

34
O=[N+]([O-])[C@@]1(Nc2cnc[nH]2)CS[C@@H]2CCCC[C@H]21 C11H16N4O2S
O -1.5536 1.3385 1.4770
N -1.5373 0.7758 0.3882
O -2.2288 1.0886 -0.5621
C -0.4862 -0.3705 0.1858
N -0.0705 -0.8907 1.4417
C -0.9838 -1.6419 2.2032
C -1.0431 -2.9875 2.4389
N -2.1116 -3.2911 3.2474
C -2.6885 -2.1397 3.5015
N -2.0548 -1.1056 2.8944
C -1.1191 -1.4321 -0.7254
S -0.4211 -1.2516 -2.4003
C 0.3124 0.3623 -2.0319
C 1.5370 0.6994 -2.8647
C 2.1098 2.0356 -2.3874
C 2.4211 2.0223 -0.8916
C 1.2020 1.6217 -0.0581
C 0.6860 0.2793 -0.5608
H 0.4237 -0.1993 1.9872
H -0.3696 -3.7425 2.0729
H -3.5601 -1.9990 4.1168
H -2.2904 -0.1286 2.9264
H -0.8672 -2.4164 -0.3427
H -2.1998 -1.3273 -0.7549
H -0.4467 1.1332 -2.1785
H 2.2791 -0.0947 -2.7470
H 1.2786 0.7517 -3.9226
H 3.0117 2.2733 -2.9517
H 1.3866 2.8285 -2.5970
H 3.2299 1.3122 -0.6981
H 2.7775 3.0030 -0.5758
H 1.4688 1.5745 1.0000
H 0.4223 2.3818 -0.1582
H 1.4858 -0.4630 -0.4724

Rotational constants (GHz): 0.777, 0.256, 0.236

O=[N+]([O-])[C@@]1(Nc2cnc[nH]2)CS[C@H]2CCCC[C@@H]21, C11H16N4O2S:

34
O=[N+]([O-])[C@@]1(Nc2cnc[nH]2)CS[C@H]2CCCC[C@@H]21 C11H16N4O2S
O -0.7303 2.0611 2.1503
N -0.4495 0.8842 2.0315
O -0.0227 0.1758 2.9348
C -0.5647 0.2453 0.5966
N -0.3480 -1.1536 0.6405
C -1.3430 -2.0094 1.1412
C -2.1922 -2.8598 0.4894
N -3.0122 -3.5029 1.3852
C -2.6584 -3.0471 2.5647
N -1.6561 -2.1376 2.4808
C -1.9174 0.6212 0.0022
S -1.6623 0.7530 -1.8033
C 0.1447 0.5707 -1.6867
C 0.9403 1.4199 -2.6623
C 2.4326 1.2059 -2.3971
C 2.8048 1.4960 -0.9434
C 1.9549 0.6841 0.0378
C 0.4871 0.9542 -0.2563
H 0.5804 -1.3879 0.9580
H -2.2512 -3.0319 -0.5711
H -3.0902 -3.3429 3.5050
H -1.2068 -1.6323 3.2250
H -2.6630 -0.1402 0.2170
H -2.2378 1.5806 0.3949
H 0.3889 -0.4824 -1.8387
H 0.6945 1.1561 -3.6915
H 0.6747 2.4705 -2.5216
H 3.0213 1.8372 -3.0631
H 2.6904 0.1697 -2.6340
H 2.6562 2.5597 -0.7383
H 3.8619 1.2862 -0.7792
H 2.1750 -0.3795 -0.0934
H 2.2028 0.9506 1.0675
H 0.2953 2.0255 -0.1423

Rotational constants (GHz): 0.656, 0.280, 0.247

O=[N+]([O-])[C@@]1(Nc2cnc[nH]2)CS[C@H]2CCCC[C@H]21, C11H16N4O2S:

34
O=[N+]([O-])[C@@]1(Nc2cnc[nH]2)CS[C@H]2CCCC[C@H]21 C11H16N4O2S
O -1.9936 0.5258 -2.0951
N -0.7815 0.6337 -1.9827
O -0.0637 1.2835 -2.7205
C -0.1584 -0.0877 -0.7606
N -0.7641 -1.3773 -0.6111
C -0.3692 -2.3897 -1.5035
C -0.7501 -2.7640 -2.7639
N -0.0232 -3.8583 -3.1743
C 0.7892 -4.1292 -2.1795
N 0.6157 -3.2769 -1.1377
C 1.3479 -0.1555 -0.9057
S 1.9331 -0.5374 0.7673
C 0.4372 0.1416 1.5952
C 0.7945 1.1722 2.6690
C -0.3972 2.0950 2.8993
C -0.6544 2.9499 1.6476
C -0.2023 2.2399 0.3626
C -0.4574 0.7434 0.4890
H -1.7688 -1.2837 -0.5635
H -1.5051 -2.3144 -3.3852
H 1.5154 -4.9231 -2.1624
H 1.1170 -3.2369 -0.2658
H 1.7317 0.7994 -1.2464
H 1.6593 -0.9307 -1.6015
H -0.0813 -0.7014 2.0483
H 1.6558 1.7586 2.3448
H 1.0862 0.6598 3.5854
H -1.2763 1.4884 3.1300
H -0.2271 2.7341 3.7648
H -0.1229 3.8980 1.7310
H -1.7157 3.1899 1.5765
H -0.7263 2.6584 -0.4964
H 0.8636 2.4089 0.1959
H -1.5082 0.5859 0.7489

Rotational constants (GHz): 0.718, 0.291, 0.238

O=[N+]([O-])C1(OCCSc2cccnn2)CCCC1, C11H15N3O3S:

33
O=[N+]([O-])C1(OCCSc2cccnn2)CCCC1 C11H15N3O3S
O 0.6789 2.3599 -2.5920
N 0.0391 2.6526 -1.5991
O 0.1077 3.7155 -1.0008
C -0.9327 1.6046 -1.0077
O -0.9213 0.4822 -1.8062
C 0.2412 -0.3450 -1.7586
C -0.2260 -1.7672 -1.5196
S 1.1514 -2.9224 -1.3959
C 1.7054 -2.6156 0.2413
C 2.8078 -3.3516 0.7094
C 3.2181 -3.1015 1.9913
C 2.5103 -2.1376 2.7199
N 1.4766 -1.4708 2.2328
N 1.0698 -1.7140 0.9795
C -0.5540 1.3842 0.4754
C -1.6963 2.0185 1.2717
C -2.9062 1.8201 0.3624
C -2.3492 2.1911 -1.0108
H 0.9119 -0.0336 -0.9596
H 0.7665 -0.2580 -2.7078
H -0.8254 -2.1196 -2.3577
H -0.8155 -1.8302 -0.6082
H 3.2953 -4.0770 0.0736
H 4.0552 -3.6219 2.4326
H 2.7811 -1.8862 3.7353
H 0.4214 1.7956 0.7232
H -0.5176 0.3100 0.6553
H -1.8092 1.5644 2.2540
H -1.5091 3.0844 1.4047
H -3.2157 0.7732 0.3725
H -3.7636 2.4291 0.6411
H -2.9071 1.7924 -1.8542
H -2.2888 3.2743 -1.0980

Rotational constants (GHz): 0.640, 0.222, 0.199

O=[N+]([O-])[C@@]1(S[C@@H]2SCC[C@H]2Cl)CC[C@@H]2CCCCO[C@H]21, C13H20ClNO3S2:

40
O=[N+]([O-])[C@@]1(S[C@@H]2SCC[C@H]2Cl)CC[C@@H]2CCCCO[C@H]21 C13H20ClNO3S2
O -0.9028 -2.5156 0.9509
N -0.5718 -2.2450 -0.1865
O -1.1261 -2.6515 -1.1946
C 0.5901 -1.2593 -0.3961
S 1.6517 -1.1306 1.0427
C 0.6367 -0.2094 2.2452
S 1.6117 1.1584 2.9513
C 1.6955 0.4335 4.6195
C 1.3522 -1.0367 4.4351
C 0.2244 -1.0916 3.4241
Cl -1.2790 -0.4283 4.1517
C 1.4548 -1.7012 -1.5942
C 1.4353 -0.5109 -2.5576
C 0.0482 0.0962 -2.3674
C -0.1108 1.4921 -2.9510
C -1.5618 1.9728 -3.0769
C -2.5268 1.4738 -1.9959
C -1.9854 1.4347 -0.5734
O -1.3301 0.2056 -0.2711
C -0.0573 0.0818 -0.8395
H -0.2356 0.1705 1.7208
H 2.6979 0.5806 5.0127
H 0.9734 0.9266 5.2654
H 2.2063 -1.5682 4.0085
H 1.0749 -1.5140 5.3731
H -0.0208 -2.0915 3.0879
H 2.4561 -1.9844 -1.2755
H 0.9814 -2.5630 -2.0576
H 2.1950 0.2221 -2.2741
H 1.6265 -0.8092 -3.5866
H -0.7001 -0.5892 -2.7744
H 0.3579 1.5279 -3.9364
H 0.4600 2.1832 -2.3233
H -1.9590 1.6643 -4.0452
H -1.5630 3.0642 -3.0842
H -2.8697 0.4635 -2.2254
H -3.4150 2.1083 -2.0080
H -2.8046 1.4849 0.1401
H -1.3069 2.2729 -0.3726
H 0.5965 0.8821 -0.4615

Rotational constants (GHz): 0.437, 0.185, 0.177